## Acidities of O=C1CCC1CCl, calculated (gas phase, 298.15 K, ±0.4 kcal/mol)

ion formed: atom, deprotonation enthalpy (kcal/mol)
O=C1[CH-]CC1CCl: C, 356.5